## Conformers of FC(F)(F)O[C@@H]1CCSC1 (computed, isolated molecules, atoms numbered as in the SMILES, hydrogens last, machine-learned potential, ±0.4 kJ/mol)

| conformer | shape | ΔE (kJ/mol) |
| --- | --- | --- |
| 1 | F1-C2-O5-C6 63°; C2-O5-C6-C7 -146° | 0.0 |
| 2 | F1-C2-O5-C6 177°; C2-O5-C6-C7 -103° | 0.4 |
| 3 | F1-C2-O5-C6 -57°; C2-O5-C6-C7 -151° | 2.2 |
| 4 | F1-C2-O5-C6 -63°; C2-O5-C6-C7 -99° | 2.7 |
| 5 | F1-C2-O5-C6 80°; C2-O5-C6-C7 -68° | 2.9 |